Vibrations (computed, isolated molecules, harmonic):

O=C[C@]1(/N=C/c2ccccc2)CNC[C@H]2SCN[C@@H]21, C14H17N3OS

Frequencies (harmonic, cm-1): 27, 44, 56, 87, 106, 110, 141, 157, 179, 229, 249, 265, 283, 306, 354, 381, 389, 398, 411, 446, 491, 514, 523, 554, 566, 625, 626, 685, 701, 703, 750, 767, 834, 854, 863, 875, 883, 909, 932, 942, 946, 982, 989, 995, 1006, 1012, 1017, 1045, 1047, 1078, 1094, 1103, 1108, 1131, 1143, 1174, 1180, 1182, 1191, 1222, 1253, 1270, 1289, 1291, 1323, 1332, 1350, 1353, 1362, 1371, 1375, 1386, 1416, 1421, 1481, 1486, 1490, 1499, 1503, 1508, 1531, 1629, 1651, 1692, 1770, 2951, 2982, 3036, 3039, 3074, 3078, 3088, 3102, 3111, 3148, 3173, 3184, 3195, 3206, 3211, 3509, 3527
Zero-point energy: 781 kJ/mol
Entropy at 298.15 K (vibrations below 60 cm^-1 counted as 60): 545.9 J/(mol K)
Rotational constants (GHz): 0.669, 0.186, 0.166

O=C[C@]1(/N=C\c2ccccc2)CNC[C@H]2SCN[C@H]21, C14H17N3OS

Frequencies (harmonic, cm-1): 26, 52, 75, 92, 104, 112, 130, 156, 167, 235, 255, 265, 306, 312, 333, 382, 405, 422, 440, 471, 509, 520, 539, 547, 619, 633, 660, 682, 692, 710, 757, 763, 789, 842, 859, 865, 884, 908, 917, 934, 948, 954, 972, 988, 993, 1008, 1017, 1038, 1049, 1066, 1084, 1102, 1113, 1134, 1152, 1171, 1174, 1189, 1196, 1201, 1226, 1249, 1263, 1288, 1305, 1313, 1316, 1341, 1357, 1366, 1384, 1405, 1409, 1418, 1475, 1477, 1483, 1503, 1505, 1514, 1528, 1625, 1648, 1695, 1782, 2940, 2946, 2951, 3070, 3081, 3090, 3091, 3097, 3115, 3143, 3181, 3190, 3198, 3204, 3212, 3503, 3552
Zero-point energy: 780 kJ/mol
Entropy at 298.15 K (vibrations below 60 cm^-1 counted as 60): 539.2 J/(mol K)
Rotational constants (GHz): 0.535, 0.321, 0.259

O=C[C@]1(/N=C\c2ccccc2)CNC[C@H]2SCN[C@@H]21, C14H17N3OS

Frequencies (harmonic, cm-1): 30, 52, 73, 88, 102, 117, 133, 160, 195, 240, 251, 271, 285, 335, 366, 398, 398, 407, 426, 456, 484, 503, 539, 548, 571, 612, 627, 679, 693, 711, 756, 770, 852, 857, 863, 872, 890, 906, 920, 942, 949, 962, 971, 987, 1008, 1016, 1018, 1050, 1052, 1090, 1092, 1100, 1122, 1129, 1149, 1172, 1174, 1192, 1200, 1225, 1230, 1261, 1277, 1290, 1304, 1309, 1340, 1351, 1356, 1378, 1382, 1404, 1411, 1423, 1475, 1477, 1494, 1502, 1504, 1513, 1528, 1623, 1648, 1705, 1785, 2955, 2963, 2971, 3044, 3072, 3081, 3087, 3098, 3109, 3147, 3176, 3184, 3194, 3205, 3210, 3509, 3556
Zero-point energy: 781 kJ/mol
Entropy at 298.15 K (vibrations below 60 cm^-1 counted as 60): 538.3 J/(mol K)
Rotational constants (GHz): 0.494, 0.324, 0.274

O=C[C@]1(/N=C/c2ccnc(OC(F)(F)F)n2)CCCC[C@H]1C(F)F, C14H14F5N3O2

Frequencies (harmonic, cm-1): 14, 26, 41, 45, 59, 82, 88, 99, 106, 132, 144, 177, 195, 201, 218, 246, 268, 295, 314, 320, 337, 358, 395, 419, 432, 457, 476, 485, 491, 541, 544, 567, 587, 626, 642, 679, 682, 692, 741, 786, 805, 824, 837, 866, 880, 884, 905, 921, 964, 992, 1000, 1004, 1008, 1013, 1045, 1057, 1090, 1104, 1105, 1108, 1121, 1154, 1170, 1186, 1189, 1219, 1250, 1253, 1258, 1280, 1286, 1302, 1309, 1322, 1339, 1348, 1365, 1370, 1381, 1394, 1397, 1399, 1408, 1430, 1439, 1488, 1490, 1492, 1498, 1508, 1612, 1634, 1691, 1780, 2945, 3026, 3032, 3036, 3041, 3060, 3062, 3086, 3089, 3096, 3100, 3115, 3195, 3239
Zero-point energy: 738 kJ/mol
Entropy at 298.15 K (vibrations below 60 cm^-1 counted as 60): 640.0 J/(mol K)
Rotational constants (GHz): 0.515, 0.088, 0.087

O=C[C@]1(/N=C/c2ccnc(OC(F)(F)F)n2)CCCC[C@@H]1C(F)F, C14H14F5N3O2

Frequencies (harmonic, cm-1): 12, 26, 36, 40, 49, 74, 87, 92, 107, 130, 139, 175, 189, 202, 225, 239, 257, 279, 292, 320, 350, 358, 374, 418, 434, 441, 474, 479, 496, 542, 545, 565, 625, 644, 677, 682, 687, 712, 750, 768, 805, 810, 837, 860, 867, 890, 904, 923, 966, 980, 992, 1005, 1013, 1013, 1018, 1043, 1082, 1091, 1105, 1109, 1123, 1158, 1174, 1195, 1203, 1219, 1253, 1257, 1258, 1280, 1298, 1300, 1310, 1331, 1348, 1352, 1366, 1372, 1381, 1393, 1396, 1414, 1428, 1430, 1436, 1482, 1491, 1498, 1499, 1512, 1611, 1633, 1685, 1771, 2974, 3024, 3033, 3036, 3047, 3054, 3069, 3088, 3092, 3102, 3107, 3108, 3195, 3238
Zero-point energy: 738 kJ/mol
Entropy at 298.15 K (vibrations below 60 cm^-1 counted as 60): 643.3 J/(mol K)
Rotational constants (GHz): 0.554, 0.084, 0.080